Conformers (computed, isolated molecules, atoms numbered as in the SMILES, hydrogens last, machine-learned potential, ±0.1 kcal/mol)

**O=C(Oc1nc[nH]n1)c1ccccn1**

conformer  shape                                                     relative energy (kcal/mol)
1          O1-C2-O3-C4 -4°; C2-O3-C4-N5 -83°; O1-C2-C9-C10 0°        0.00
2          O1-C2-O3-C4 3°; C2-O3-C4-N5 84°; O1-C2-C9-C10 -177°       0.97
3          O1-C2-O3-C4 147°; C2-O3-C4-N5 -37°; O1-C2-C9-C10 -23°     2.58
4          O1-C2-O3-C4 -146°; C2-O3-C4-N5 -137°; O1-C2-C9-C10 -138°  5.76
5          O1-C2-O3-C4 145°; C2-O3-C4-N5 -40°; O1-C2-C9-C10 139°     5.80

**O=[N+]([O-])c1ccc([C@H]2C=C[C@H](O)C=C2)cc1**

conformer  shape                                                      relative energy (kcal/mol)
1          O1-N2-C4-C5 1°; C6-C7-C8-C9 118°; C10-C11-O12-H23 -64°     0.00
2          O1-N2-C4-C5 -179°; C6-C7-C8-C9 119°; C10-C11-O12-H23 -62°  0.01
3          O1-N2-C4-C5 -180°; C6-C7-C8-C9 120°; C10-C11-O12-H23 170°  1.88

**OC[C@@H](Cl)COc1ccccc1**

conformer  shape                                                                                    relative energy (kcal/mol)
1          H13-O1-C2-C3 63°; O1-C2-C3-Cl4 -61°; C2-C3-C5-O6 67°; C3-C5-O6-C7 179°; C5-O6-C7-C8 3°   0.00
2          H13-O1-C2-C3 -62°; O1-C2-C3-Cl4 64°; C2-C3-C5-O6 -53°; C3-C5-O6-C7 180°; C5-O6-C7-C8 0°  1.21

**NC[C@@H]1CCC[C@H]1NCCOCc1cccnc1**

conformer  shape                                                                                           relative energy (kcal/mol)
1          H19-N1-C2-C3 -77°; N1-C2-C3-C4 174°; C6-C7-N8-C9 -73°; C7-N8-C9-C10 -54°; N8-C9-C10-O11 -46°    0.00
2          H19-N1-C2-C3 158°; N1-C2-C3-C4 61°; C6-C7-N8-C9 -174°; C7-N8-C9-C10 158°; N8-C9-C10-O11 -59°    1.73
3          H19-N1-C2-C3 -175°; N1-C2-C3-C4 -65°; C6-C7-N8-C9 -65°; C7-N8-C9-C10 177°; N8-C9-C10-O11 -64°   2.05
4          H19-N1-C2-C3 -174°; N1-C2-C3-C4 -59°; C6-C7-N8-C9 -147°; C7-N8-C9-C10 179°; N8-C9-C10-O11 -61°  2.57
5          H19-N1-C2-C3 72°; N1-C2-C3-C4 -174°; C6-C7-N8-C9 -63°; C7-N8-C9-C10 173°; N8-C9-C10-O11 -60°    2.68